Conformers, computed (gas phase, atoms numbered as in the SMILES, hydrogens last, from a machine-learned potential, ±0.4 kJ/mol)

Cl[C@@H]1CC[C@@H]2CC[C@@H](Br)C[C@H]2C1

conformer: shape, ΔE (kJ/mol)
1: differs in other angles, 0.0
2: differs in other angles, 0.3
3: differs in other angles, 25.6
4: differs in other angles, 30.0

Cl[C@@H]1CC[C@@H]2CC[C@H](Br)C[C@H]2C1

1: Cl1 on C2 axial; C6 on C5 equatorial; C10 on C11 equatorial; C4 on C5 equatorial; Br9 on C8 axial; C12 on C11 equatorial, 0.0
2: differs in other angles, 26.5

Cl[C@@H]1CC[C@@H]2CCCC[C@H]2C1

1: Cl1 on C2 axial; C6 on C5 equatorial; C9 on C10 equatorial; C4 on C5 equatorial; C11 on C10 equatorial, 0.0
2: differs in other angles, 26.9
3: differs in other angles, 27.0

Cl[C@@H]1CC[C@H]2CCCC[C@@H]2C1

1: Cl1 on C2 equatorial; C6 on C5 equatorial; C9 on C10 equatorial; C4 on C5 equatorial; C11 on C10 equatorial, 0.0
2: differs in other angles, 26.9
3: differs in other angles, 28.6